Molecules in contact, computed (isolated molecules, best geometry found, against the relaxed molecules far apart, ±0.1 kcal/mol):

pair: binding energy (kcal/mol) | closest contact
CCCC (butane) with CP (methylphosphine): 2.3 | H···H 2.53 Å
CC1=CCCC1 with c1cc[nH]c1 (pyrrole): 5.0 | C···H 2.39 Å
[C-]#[N+]C[N+](=O)[O-] with c1ccncc1 (pyridine): 9.7 | H···N 2.53 Å
CCC/N=N/C with COC=O (methyl formate): 2.8 | H···H 2.58 Å